Calculated heats of reaction (gas phase, 298.15 K, ±0.5 to 1.2 kcal/mol):

reaction	type	reaction enthalpy (kcal/mol)	Gibbs energy of reaction (kcal/mol)
C1CNCCN1 + chlorine, ClCl → ClC1CNCCN1 + hydrogen chloride, Cl	chlorination of a saturated carbon	-37.0	-36.9
N#Cc1ccc(CCCC=O)cc1 + methane, C → formaldehyde, C=O + CCCCc1ccc(C#N)cc1	exchange of groups with methane	11.2	9.3
CON(CC(C)=O)C(=O)O + methanol, CO → COC(=O)N(CC(C)=O)OC + water, O	esterification with methanol	-4.6	-3.5
O=CC(C=CC1CO1)C(F)(F)F + chlorine, ClCl → O=CC(C=CC1(Cl)CO1)C(F)(F)F + hydrogen chloride, Cl	chlorination of a saturated carbon	-30.1	-30.0
C=CCNC(=O)C(Br)CBr + water, O → C=CCN + O=C(O)C(Br)CBr	hydrolysis of the C(=O)-N bond	8.8	6.8
C=CN1CC(CC)CC1=O + chlorine, ClCl → C=CN1C(=O)CC(CC)C1Cl + hydrogen chloride, Cl	chlorination of a saturated carbon	-31.9	-30.8
CC(=O)COC(=O)CF + chlorine, ClCl → CC(=O)C(Cl)OC(=O)CF + hydrogen chloride, Cl	chlorination of a saturated carbon	-26.1	-25.8
COCNCCl + chlorine, ClCl → COC(Cl)NCCl + hydrogen chloride, Cl	chlorination of a saturated carbon	-32.8	-32.1
CS(=O)C=C=CO + hydrogen, [H][H] → CS(=O)CC=CO	hydrogenation of the C=C bond	-51.5	-41.3
Oc1nc(F)c[nH]1 + nitric acid, O[N+](=O)[O-] → O=[N+]([O-])c1[nH]c(O)nc1F + water, O	nitration of the aromatic ring with nitric acid	-26.5	-25.0
CCC(C)(Oc1cc(S(C)(=O)=O)cc2snnc12)C(=O)OC(C)=O + chlorine, ClCl → CCC(C)(Oc1c(Cl)c(S(C)(=O)=O)cc2snnc12)C(=O)OC(C)=O + hydrogen chloride, Cl	chlorination of the aromatic ring	-19.8	-18.9
c1nncn1CCCC1CC2CCSCCC2S1 + methane, C → CCCC1CC2CCSCCC2S1 + Cn1cnnc1	exchange of groups with methane	7.6	3.3